# Calculated reaction thermochemistry (gas phase, 298.15 K, ±0.5 to 1 kcal/mol)

| reaction | heat of reaction (kcal/mol) |
| --- | --- |
| CC(C)(C)c1cccc(OCCl)c1 + methane, C -> isobutane, CC(C)C + Cc1cccc(OCCl)c1 | 3.3 |
| CC(C)(C)c1cccc(OCCl)c1 + methane, C -> ethane, CC + CC(C)c1cccc(OCCl)c1 | 3.7 |
| CC(C)(C)c1cccc(OCCl)c1 + water, O -> CC(C)(C)c1cccc(OCO)c1 + hydrogen chloride, Cl | 0.3 |
| CC(C)(C)c1cccc(OCCl)c1 + nitric acid, O[N+](=O)[O-] -> CC(C)(C)c1cccc(OCCl)c1[N+](=O)[O-] + water, O | -20.6 |
| CC(C)(C)c1cccc(OCCl)c1 + chlorine, ClCl -> CC(C)(CCl)c1cccc(OCCl)c1 + hydrogen chloride, Cl | -28.5 |
| CC(C)(C)c1cccc(OCCl)c1 + chlorine, ClCl -> CC(C)(C)c1cccc(OC(Cl)Cl)c1 + hydrogen chloride, Cl | -26.0 |
| CC(C)(C)c1cccc(OCCl)c1 + chlorine, ClCl -> CC(C)(C)c1ccc(Cl)c(OCCl)c1 + hydrogen chloride, Cl | -27.2 |
| CC(C)(C)c1cccc(OCCl)c1 + nitric acid, O[N+](=O)[O-] -> CC(C)(C)c1cc(OCCl)cc([N+](=O)[O-])c1 + water, O | -30.5 |
| CC(=O)OCC(=O)Nc1cccc(C(C)C)c1 + chlorine, ClCl -> CC(=O)OCC(=O)Nc1cccc(C(C)(C)Cl)c1 + hydrogen chloride, Cl | -31.1 |
| CC(=O)OCC(=O)Nc1cccc(C(C)C)c1 + chlorine, ClCl -> CC(=O)OCC(=O)Nc1cc(C(C)C)ccc1Cl + hydrogen chloride, Cl | -30.2 |
| CC(=O)OCC(=O)Nc1cccc(C(C)C)c1 + chlorine, ClCl -> CC(=O)OCC(=O)Nc1cc(Cl)cc(C(C)C)c1 + hydrogen chloride, Cl | -29.6 |
| CC(=O)OCC(=O)Nc1cccc(C(C)C)c1 + nitric acid, O[N+](=O)[O-] -> CC(=O)OCC(=O)Nc1cc(C(C)C)ccc1[N+](=O)[O-] + water, O | -31.9 |
| CC(=O)OCC(=O)Nc1cccc(C(C)C)c1 + water, O -> acetic acid, CC(=O)O + CC(C)c1cccc(NC(=O)CO)c1 | 1.9 |
| CC(=O)OCC(=O)Nc1cccc(C(C)C)c1 + methane, C -> CC(C)c1cccc(NC=O)c1 + ethyl acetate, CCOC(C)=O | 6.6 |
| CC(=O)OCC(=O)Nc1cccc(C(C)C)c1 + methane, C -> ethane, CC + CC(C)c1cccc(NC(=O)COC=O)c1 | 10.2 |
| CC(=O)OCC(=O)Nc1cccc(C(C)C)c1 + chlorine, ClCl -> CC(C)c1cccc(NC(=O)COC(=O)CCl)c1 + hydrogen chloride, Cl | -23.3 |
| C#CC=C=CCF + methane, C -> propyne, C#CC + C=C=CCF | 2.9 |
| C#CC=C=CCF + hydrogen chloride, Cl -> C#CC(Cl)C=CCF | -21.4 |
| C#CC=C=CCF + bromine, BrBr -> C#CC=C(Br)C(Br)CF | -40.0 |
| C#CC=C=CCF + hydrogen, [H][H] -> C=CC=C=CCF | -43.8 |
| C#CC=C=CCF + hydrogen bromide, Br -> C#CC=CC(Br)CF | -29.8 |
| C#CC=C=CCF + hydrogen, [H][H] -> C#CCC=CCF | -40.0 |
| C#CC=C=CCF + water, O -> C#CC=CC(O)CF | -24.5 |
| C#CC=C=CCF + 1,3-butadiene, C=CC=C -> C#CC=C1CC=CCC1CF | -55.6 |
| C=CC1CCN(C(N)=O)CC1 + hydrogen chloride, Cl -> CC(Cl)C1CCN(C(N)=O)CC1 | -17.9 |
| C=CC1CCN(C(N)=O)CC1 + hydrogen chloride, Cl -> NC(=O)N1CCC(CCCl)CC1 | -14.3 |
| C=CC1CCN(C(N)=O)CC1 + chlorine, ClCl -> C=CC1(Cl)CCN(C(N)=O)CC1 + hydrogen chloride, Cl | -32.8 |
| C=CC1CCN(C(N)=O)CC1 + water, O -> CC(O)C1CCN(C(N)=O)CC1 | -12.6 |
| C=CC1CCN(C(N)=O)CC1 + hydrogen bromide, Br -> CC(Br)C1CCN(C(N)=O)CC1 | -19.7 |
| C=CC1CCN(C(N)=O)CC1 + methane, C -> ethylene, C=C + CC1CCN(C(N)=O)CC1 | 4.2 |
| C=CC1CCN(C(N)=O)CC1 + water, O -> NC(=O)N1CCC(CCO)CC1 | -8.4 |
| C=CC1CCN(C(N)=O)CC1 + hydrogen bromide, Br -> NC(=O)N1CCC(CCBr)CC1 | -17.8 |
| C#CCCC(C)C(F)(F)F + chlorine, ClCl -> C#CCCC(CCl)C(F)(F)F + hydrogen chloride, Cl | -26.1 |
| C#CCCC(C)C(F)(F)F + methane, C -> C#CCCCC + CC(F)(F)F | 3.1 |
| C#CCCC(C)C(F)(F)F + chlorine, ClCl -> C#CC(Cl)CC(C)C(F)(F)F + hydrogen chloride, Cl | -26.2 |
| C#CCCC(C)C(F)(F)F + hydrogen, [H][H] -> C=CCCC(C)C(F)(F)F | -40.0 |
| C#CCCC(C)C(F)(F)F + methane, C -> C#CCCC + CCC(F)(F)F | 3.3 |
| CCC=CC(=O)CS + 1,3-butadiene, C=CC=C -> CCC1CC=CCC1C(=O)CS | -37.3 |
| CCC=CC(=O)CS + chlorine, ClCl -> CCC=CC(=O)C(S)Cl + hydrogen chloride, Cl | -26.4 |
| CCC=CC(=O)CS + hydrogen chloride, Cl -> CCC(Cl)CC(=O)CS | -14.4 |
| CCC=CC(=O)CS + methanol, CO -> CCC=CC(O)(CS)OC | -6.5 |
| CCC=CC(=O)CS + hydrogen, [H][H] -> CCC=CC(O)CS | -14.2 |
| CCC=CC(=O)CS + water, O -> CCCC(O)C(=O)CS | -9.0 |
| CCC=CC(=O)CS + water, O -> CCC(O)CC(=O)CS | -10.6 |
| CCC=CC(=O)CS + hydroxylamine, NO -> CCC=CC(CS)=NO + water, O | -11.9 |